Calculated reaction enthalpies from bond strengths (isolated molecules, 298.15 K, bond dissociation enthalpies in kJ/mol, machine-learned potential, ±2 kJ/mol):

c1cc2cnncc2o1 + chlorine (ClCl) -> hydrogen chloride (Cl) + Clc1nncc2ccoc12
Broken: H-C in c1cc2cnncc2o1 455.5, Cl-Cl in chlorine (ClCl) 242.0
Formed: H-Cl in hydrogen chloride (Cl) 431.1, C-Cl in Clc1nncc2ccoc12 384.5
ΔH = 697.5 - 815.6 = -118.1 kJ/mol